## Deprotonation enthalpies, computed (isolated molecules, 298.15 K, ±0.5 kcal/mol)

### Oc1cccnn1

| ion formed | atom | deprotonation enthalpy (kcal/mol) |
| --- | --- | --- |
| [O-]c1cccnn1 | O | 342.6 |

### CC(=O)Nc1ccnc(C2CC2)c1

| ion formed | atom | deprotonation enthalpy (kcal/mol) |
| --- | --- | --- |
| CC(=O)[N-]c1ccnc(C2CC2)c1 | N | 342.4 |
| [CH2-]C(=O)Nc1ccnc(C2CC2)c1 | C | 361.0 |